Bond dissociation enthalpies, calculated (gas phase, 298.15 K, ±0.5 kcal/mol)

O=CCC(=O)Nc1ccccc1

bond: radicals formed; bond dissociation enthalpy (kcal/mol)
C-C: [CH]=O (formyl radical) + [CH2]C(=O)Nc1ccccc1; 80.1
C-C: [CH2]C=O + O=[C]Nc1ccccc1; 80.9
C-N: O=[C]CC=O + [NH]c1ccccc1; 86.3
C-H: O=C[CH]C(=O)Nc1ccccc1 + [H] (hydrogen atom); 89.4
C-H: O=[C]CC(=O)Nc1ccccc1 + [H] (hydrogen atom); 90.5
N-H: O=CCC(=O)[N]c1ccccc1 + [H] (hydrogen atom); 98.6
C-N: [NH]C(=O)CC=O + [c]1ccccc1 (phenyl radical); 112.4
C-H: O=CCC(=O)Nc1c[c]ccc1 + [H] (hydrogen atom); 112.5
C-H: O=CCC(=O)Nc1cc[c]cc1 + [H] (hydrogen atom); 113.3
C-H: O=CCC(=O)Nc1[c]cccc1 + [H] (hydrogen atom); 113.4

C=CC(Cl)SC#N

C-S: C=C[CH]Cl + N#C[S]; 51.7
C-Cl: C=C[CH]SC#N + [Cl] (chlorine atom); 65.3
C-H: C=C[C](Cl)SC#N + [H] (hydrogen atom); 83.3
C-C: [CH]=C (vinyl radical) + N#CS[CH]Cl; 96.7
C-S: C=CC([S])Cl + [C]#N; 101.0
C-H: C=[C]C(Cl)SC#N + [H] (hydrogen atom); 110.2
C-H: [CH]=CC(Cl)SC#N + [H] (hydrogen atom); 112.3

OB(O)c1cncnc1

C-H: OB(O)c1[c]ncnc1 + [H] (hydrogen atom); 107.0
C-H: OB(O)c1cn[c]nc1 + [H] (hydrogen atom); 108.3
O-H: [O]B(O)c1cncnc1 + [H] (hydrogen atom); 114.3
C-B: O[B]O + [c]1cncnc1; 117.9
B-O: [OH] (hydroxyl radical) + O[B]c1cncnc1; 147.2

O=C(O)c1ccnc(C(F)(F)F)n1

C-C: O=[C]O + FC(F)(F)c1n[c]ccn1; 100.0
C-C: O=C(O)c1ccn[c]n1 + F[C](F)F; 103.2
C-H: O=C(O)c1c[c]nc(C(F)(F)F)n1 + [H] (hydrogen atom); 109.0
C-O: O=[C]c1ccnc(C(F)(F)F)n1 + [OH] (hydroxyl radical); 113.1
O-H: [O]C(=O)c1ccnc(C(F)(F)F)n1 + [H] (hydrogen atom); 113.7
C-F: O=C(O)c1ccnc([C](F)F)n1 + [F] (fluorine atom); 116.8
C-H: O=C(O)c1[c]cnc(C(F)(F)F)n1 + [H] (hydrogen atom); 117.8